Enthalpies of isomers, calculated (isolated molecules, 298.15 K)

C7H9NO5 (±1 kJ/mol)

| isomer | enthalpy above the lowest of these (kJ/mol) |
| --- | --- |
| O=[N+]([O-])C[C@H](O)[C@H](O)c1ccco1 | 0.0 |
| O=[N+]([O-])C[C@H](O)[C@@H](O)c1ccco1 | 2.7 |

C12H23NO2S2 (±3 kJ/mol)

| isomer | enthalpy above the lowest of these (kJ/mol) |
| --- | --- |
| C[C@H]1CCCCC[C@@H]2CSCC[C@]21S(N)(=O)=O | 0.0 |
| CS[C@H]1CC[C@H]2NCCC[C@@]2(S(C)(=O)=O)CC1 | 12.7 |
| CC[C@]12CCCCCN[C@H]1[C@H](S(C)(=O)=O)CS2 | 21.0 |

C8H12OS (±0.8 kJ/mol)

| isomer | enthalpy above the lowest of these (kJ/mol) |
| --- | --- |
| O=C(/C=C/CC1CC1)CS | 0.0 |
| O=C(/C=C\CC1CC1)CS | 7.3 |